**Geometry and vibrations (calculated, gas phase, Å, at the energy minimum)**

CC(C)(C)C(=S)CC=O, C7H12OS

Harmonic vibrations (cm^-1): 51, 70, 85, 173, 218, 255, 266, 280, 304, 310, 357, 380, 433, 448, 519, 628, 687, 820, 838, 949, 956, 967, 970, 1022, 1043, 1051, 1098, 1196, 1218, 1231, 1269, 1287, 1322, 1396, 1402, 1406, 1433, 1467, 1485, 1487, 1492, 1507, 1514, 1524, 1779, 2954, 3035, 3037, 3041, 3064, 3110, 3114, 3119, 3123, 3124, 3130, 3147
Zero-point energy: 110.9 kcal/mol
Entropy at 298.15 K (vibrations below 60 cm^-1 counted as 60): 425.0 J/(mol K)
Rotational constants (GHz): 1.676, 1.102, 0.822

21
CC(C)(C)C(=S)CC=O C7H12OS
C -0.6541 1.1184 -0.7628
C -0.5525 0.1844 0.4515
C 0.1310 0.9201 1.6140
C -1.9550 -0.2196 0.8863
C 0.3041 -1.0139 0.0748
S -0.1846 -2.5618 0.1750
C 1.6719 -0.7161 -0.4933
C 1.6646 -0.9597 -1.9935
O 2.0256 -0.1441 -2.8013
H -1.1327 0.6126 -1.6023
H 0.3167 1.4838 -1.0940
H -1.2646 1.9809 -0.4958
H 0.2153 0.2697 2.4847
H 1.1250 1.2776 1.3510
H -0.4719 1.7848 1.8913
H -1.9274 -0.8807 1.7506
H -2.5167 0.6769 1.1504
H -2.4822 -0.7385 0.0877
H 2.0079 0.3013 -0.3156
H 2.3852 -1.4214 -0.0649
H 1.2942 -1.9546 -2.2937

CCCC(=N)S(C)(=O)=O, C5H11NO2S

Harmonic vibrations (cm^-1): 36, 58, 129, 161, 175, 201, 215, 289, 309, 331, 378, 414, 466, 530, 552, 688, 768, 804, 867, 898, 960, 967, 983, 1006, 1075, 1110, 1136, 1177, 1260, 1281, 1321, 1350, 1376, 1380, 1409, 1419, 1459, 1460, 1470, 1492, 1507, 1517, 1703, 3034, 3037, 3055, 3061, 3076, 3098, 3116, 3129, 3166, 3179, 3415
Zero-point energy: 103.6 kcal/mol
Entropy at 298.15 K (vibrations below 60 cm^-1 counted as 60): 424.0 J/(mol K)
Rotational constants (GHz): 2.605, 0.839, 0.804

20
CCCC(=N)S(C)(=O)=O C5H11NO2S
C -0.7529 0.4582 -2.3963
C -0.5958 1.5487 -1.3462
C 0.2097 1.0887 -0.1386
C -0.5229 0.1131 0.7330
N -1.7584 -0.1387 0.6604
S 0.4526 -0.6701 2.0472
C 1.4915 -1.8107 1.1859
O 1.2821 0.3364 2.6437
O -0.4688 -1.4331 2.8406
H -1.3099 0.8231 -3.2574
H -1.2892 -0.3980 -1.9912
H 0.2217 0.1185 -2.7504
H -0.0890 2.4100 -1.7825
H -1.5760 1.8855 -1.0107
H 1.1556 0.6431 -0.4596
H 0.4865 1.9294 0.5015
H -2.0256 -0.7968 1.3968
H 0.8680 -2.5121 0.6384
H 2.0579 -2.3275 1.9579
H 2.1628 -1.2677 0.5275

N[C@H](C(F)(F)F)C(F)(F)c1nnns1, C4H3F5N4S

Harmonic vibrations (cm^-1): 33, 36, 74, 94, 168, 176, 233, 237, 267, 301, 322, 336, 370, 425, 499, 531, 567, 572, 621, 645, 671, 701, 748, 803, 818, 876, 931, 1002, 1060, 1098, 1152, 1181, 1208, 1250, 1263, 1267, 1302, 1312, 1403, 1426, 1489, 1670, 3104, 3528, 3623
Zero-point energy: 59.2 kcal/mol
Entropy at 298.15 K (vibrations below 60 cm^-1 counted as 60): 468.0 J/(mol K)
Rotational constants (GHz): 1.415, 0.368, 0.358

17
N[C@H](C(F)(F)F)C(F)(F)c1nnns1 C4H3F5N4S
N -1.3038 -0.7930 -0.5597
C 0.0836 -0.4326 -0.7160
C 0.9308 -1.5188 -1.3791
F 2.1634 -1.1078 -1.6572
F 1.0175 -2.6188 -0.6283
F 0.3552 -1.8702 -2.5363
C 0.5951 -0.0198 0.6624
F 0.3652 -1.0120 1.5624
F 1.9260 0.1982 0.6509
C -0.0991 1.2257 1.1445
N -0.1975 2.2870 0.3914
N -0.8343 3.2873 1.0483
N -1.2082 3.0140 2.2401
S -0.7936 1.4483 2.6671
H -1.7654 -0.8562 -1.4545
H -1.3972 -1.6819 -0.0863
H 0.1621 0.4507 -1.3497